## Electron affinities of radicals (computed, gas phase, 298.15 K, from a machine-learned potential, ±0.5 kcal/mol)

| radical | anion | electron affinity (kcal/mol) |
| --- | --- | --- |
| [NH]C(O)(CC(F)F)C1CCC1 | [NH-]C(O)(CC(F)F)C1CCC1 | 45.1 |
| CSCC#CCC[O] | CSCC#CCC[O-] | 50.0 |
| NC([O])(CC(F)F)C1CCC1 | NC([O-])(CC(F)F)C1CCC1 | 58.3 |
| NCC(C[O])OC(F)(F)F | NCC(C[O-])OC(F)(F)F | 60.3 |